# Weakest bonds of unstable molecules (computed, gas phase, 298.15 K, machine-learned potential, ±0.02 eV)

molecule,weakest bond,bond dissociation enthalpy (eV)
CC(=O)OOCc1ccc(C(F)(F)F)cc1,O-O,1.594
CC(C)(C)CCCCC(=O)OO,O-O,2.000
CC(=O)C1CCCC(O[N+](=O)[O-])C1,N-O,1.838
CC(CCO)OO,O-O,1.967